## Computed conformers of CC(=O)NCOCC(C)(C)C (isolated molecules, atoms numbered as in the SMILES, hydrogens last, ±0.1 kcal/mol)

conformer: shape, relative energy (kcal/mol)
1: C1-C2-N4-C5 179°; C2-N4-C5-O6 -100°; N4-C5-O6-C7 71°; C5-O6-C7-C8 178°; O6-C7-C8-C9 180°, 0.00
2: C1-C2-N4-C5 -177°; C2-N4-C5-O6 100°; N4-C5-O6-C7 -73°; C5-O6-C7-C8 -179°; O6-C7-C8-C9 59°, 0.10
3: C1-C2-N4-C5 -14°; C2-N4-C5-O6 -68°; N4-C5-O6-C7 -68°; C5-O6-C7-C8 177°; O6-C7-C8-C9 179°, 1.60
4: C1-C2-N4-C5 -171°; C2-N4-C5-O6 90°; N4-C5-O6-C7 -175°; C5-O6-C7-C8 179°; O6-C7-C8-C9 -61°, 1.69
5: C1-C2-N4-C5 -16°; C2-N4-C5-O6 -72°; N4-C5-O6-C7 180°; C5-O6-C7-C8 -179°; O6-C7-C8-C9 -60°, 2.31